Enthalpies of homolysis, calculated (isolated molecules, 298.15 K, some bonds left out, ±2 kJ/mol)

C=CN1CC1c1ccc(C#N)cc1:

bond: radicals formed; enthalpy of homolysis (kJ/mol)
C-N: [CH]=C (vinyl radical) + N#Cc1ccc(C2C[N]2)cc1; 386.1
C-C: C=CN1[CH]C1 + N#Cc1cc[c]cc1; 457.1
C-C: C=CN1CC1c1cc[c]cc1 + [C]#N; 562.2
C-H: [CH]=CN1CC1c1ccc(C#N)cc1 + [H] (hydrogen atom); 475.9
C-H: C=[C]N1CC1c1ccc(C#N)cc1 + [H] (hydrogen atom); 439.6
C-H: C=CN1[CH]C1c1ccc(C#N)cc1 + [H] (hydrogen atom); 433.5
C-H: C=CN1C[C]1c1ccc(C#N)cc1 + [H] (hydrogen atom); 394.0
C-H: C=CN1CC1c1[c]cc(C#N)cc1 + [H] (hydrogen atom); 474.6
C-H: C=CN1CC1c1c[c]c(C#N)cc1 + [H] (hydrogen atom); 478.8

CC(=O)C1CN1Br:

C-C: [CH3] (methyl radical) + O=[C]C1CN1Br; 364.0
Br-N: CC(=O)C1C[N]1 + [Br] (bromine atom); 190.0
C-H: [CH2]C(=O)C1CN1Br + [H] (hydrogen atom); 404.9

CC(=O)CC1CN1O:

C-C: [CH3] (methyl radical) + O=[C]CC1CN1O; 355.5
C-C: C[C]=O (acetyl radical) + [CH2]C1CN1O; 338.7
C-C: [CH2]C(C)=O + ON1[CH]C1; 379.0
N-O: CC(=O)CC1C[N]1 + [OH] (hydroxyl radical); 255.1
C-H: [CH2]C(=O)CC1CN1O + [H] (hydrogen atom); 402.8
C-H: CC(=O)[CH]C1CN1O + [H] (hydrogen atom); 377.6
C-H: CC(=O)C[C]1CN1O + [H] (hydrogen atom); 432.7
C-H: CC(=O)CC1[CH]N1O + [H] (hydrogen atom); 437.6
O-H: CC(=O)CC1CN1[O] + [H] (hydrogen atom); 361.2

CC(=O)CC1CN1[Si](C)(C)C:

C-C: [CH3] (methyl radical) + C[Si](C)(C)N1CC1C[C]=O; 355.5
C-C: C[C]=O (acetyl radical) + [CH2]C1CN1[Si](C)(C)C; 346.2
C-C: [CH2]C(C)=O + C[Si](C)(C)N1[CH]C1; 374.3
N-Si: CC(=O)CC1C[N]1 + C[Si](C)C; 419.3
C-Si: CC(=O)CC1CN1[Si](C)C + [CH3] (methyl radical); 386.0
C-H: [CH2]C(=O)CC1CN1[Si](C)(C)C + [H] (hydrogen atom); 404.3
C-H: CC(=O)[CH]C1CN1[Si](C)(C)C + [H] (hydrogen atom); 381.1
C-H: CC(=O)C[C]1CN1[Si](C)(C)C + [H] (hydrogen atom); 426.2
C-H: CC(=O)CC1[CH]N1[Si](C)(C)C + [H] (hydrogen atom); 427.5
C-H: [CH2][Si](C)(C)N1CC1CC(C)=O + [H] (hydrogen atom); 422.5

CC(=O)CN1CC1:

C-C: [CH3] (methyl radical) + O=[C]CN1CC1; 357.5
C-C: C[C]=O (acetyl radical) + [CH2]N1CC1; 328.3
C-N: [CH2]C(C)=O + C1C[N]1; 303.1
C-H: [CH2]C(=O)CN1CC1 + [H] (hydrogen atom); 400.0
C-H: CC(=O)CN1[CH]C1 + [H] (hydrogen atom); 438.5

CC(=O)CN1CC1c1ccncc1:

C-C: [CH3] (methyl radical) + O=[C]CN1CC1c1ccncc1; 360.4
C-C: C[C]=O (acetyl radical) + [CH2]N1CC1c1ccncc1; 330.3
C-N: [CH2]C(C)=O + c1cc(C2C[N]2)ccn1; 311.2
C-C: CC(=O)CN1[CH]C1 + [c]1ccncc1; 462.5
C-H: [CH2]C(=O)CN1CC1c1ccncc1 + [H] (hydrogen atom); 400.1
C-H: CC(=O)[CH]N1CC1c1ccncc1 + [H] (hydrogen atom); 357.1
C-H: CC(=O)CN1[CH]C1c1ccncc1 + [H] (hydrogen atom); 439.7
C-H: CC(=O)CN1C[C]1c1ccncc1 + [H] (hydrogen atom); 409.3
C-H: CC(=O)CN1CC1c1[c]cncc1 + [H] (hydrogen atom); 474.4
C-H: CC(=O)CN1CC1c1c[c]ncc1 + [H] (hydrogen atom); 449.2

CC(=O)N1CC1C(C)(C)C:

C-C: [CH3] (methyl radical) + CC(C)(C)C1CN1[C]=O; 373.6
C-N: C[C]=O (acetyl radical) + CC(C)(C)C1C[N]1; 355.6
C-C: CC(=O)N1[CH]C1 + C[C](C)C (tert-butyl radical); 397.2
C-C: C[C](C)C1CN1C(C)=O + [CH3] (methyl radical); 358.7
C-H: [CH2]C(=O)N1CC1C(C)(C)C + [H] (hydrogen atom); 407.9
C-H: CC(=O)N1[CH]C1C(C)(C)C + [H] (hydrogen atom); 447.8
C-H: CC(=O)N1C[C]1C(C)(C)C + [H] (hydrogen atom); 436.1
C-H: [CH2]C(C)(C)C1CN1C(C)=O + [H] (hydrogen atom); 427.1